**Computed reaction enthalpies from bond strengths (gas phase, 298.15 K, bond dissociation enthalpies in kcal/mol, ±0.6 kcal/mol)**

CC(=O)Oc1cc(C(F)(F)F)[nH]n1 + chloromethane (CCl) -> CC(F)(F)F + CC(=O)Oc1cc(Cl)[nH]n1; broken C-C in CC(=O)Oc1cc(C(F)(F)F)[nH]n1 114.2, C-Cl in chloromethane (CCl) 83.6; formed C-C in CC(F)(F)F 102.9, C-Cl in CC(=O)Oc1cc(Cl)[nH]n1 100.4; ΔH 197.8 - 203.3 = -5.5 kcal/mol

CCN1CCC(C2CC2)CC1=O + hydrogen bromide (Br) -> CC(Br)N1CCC(C2CC2)CC1=O + hydrogen ([H][H]); broken C-H in CCN1CCC(C2CC2)CC1=O 94.2, Br-H in hydrogen bromide (Br) 87.2; formed C-Br in CC(Br)N1CCC(C2CC2)CC1=O 67.2, H-H in hydrogen ([H][H]) 104.1; ΔH 181.4 - 171.3 = 10.1 kcal/mol